Calculated bonds broken and formed (isolated molecules, 298.15 K, bond dissociation enthalpies in kJ/mol, ±2 kJ/mol)

NC(=O)C1CCCC1F + chlorine (ClCl) → hydrogen chloride (Cl) + NC(=O)C1(Cl)CCCC1F; broken H-C in NC(=O)C1CCCC1F 382, Cl-Cl in chlorine (ClCl) 242; formed H-Cl in hydrogen chloride (Cl) 431, C-Cl in NC(=O)C1(Cl)CCCC1F 315; ΔH 624 - 746 = -122 kJ/mol

NC1CCCC1Br + chlorine (ClCl) → hydrogen chloride (Cl) + NC1CCCC1(Cl)Br; broken H-C in NC1CCCC1Br 403, Cl-Cl in chlorine (ClCl) 242; formed H-Cl in hydrogen chloride (Cl) 431, C-Cl in NC1CCCC1(Cl)Br 337; ΔH 645 - 768 = -123 kJ/mol